Calculated electron affinities of radicals (isolated molecules, 298.15 K, ±2 kJ/mol)

{"radical": "[NH]CC1CC(=O)N(F)C1", "anion": "[NH-]CC1CC(=O)N(F)C1", "electron_affinity_kj_per_mol": 143.0}
{"radical": "NCC1[CH]C(=O)N(F)C1", "anion": "NCC1[CH-]C(=O)N(F)C1", "electron_affinity_kj_per_mol": 220.5}